# Computed conformers (gas phase, atoms numbered as in the SMILES, hydrogens last, ±0.1 kcal/mol)

## C=CCC=C=Cc1ccc(C#N)cc1

conformer: shape, ΔE (kcal/mol)
- 1: C1-C2-C3-C4 116°; C2-C3-C4-C5 117°; C5-C6-C7-C8 -179°, 0.00
- 2: C1-C2-C3-C4 116°; C2-C3-C4-C5 113°; C5-C6-C7-C8 178°, 0.01
- 3: C1-C2-C3-C4 -117°; C2-C3-C4-C5 -114°; C5-C6-C7-C8 1°, 0.06
- 4: C1-C2-C3-C4 10°; C2-C3-C4-C5 -117°; C5-C6-C7-C8 -180°, 0.15

## C=CCC=C=Cc1ccc(C)cc1

- 1: C1-C2-C3-C4 8°; C2-C3-C4-C5 -115°; C5-C6-C7-C8 -8°, 0.00
- 2: C1-C2-C3-C4 115°; C2-C3-C4-C5 113°; C5-C6-C7-C8 177°, 0.03
- 3: C1-C2-C3-C4 115°; C2-C3-C4-C5 115°; C5-C6-C7-C8 -180°, 0.11
- 4: C1-C2-C3-C4 11°; C2-C3-C4-C5 -115°; C5-C6-C7-C8 180°, 0.23
- 5: C1-C2-C3-C4 -11°; C2-C3-C4-C5 116°; C5-C6-C7-C8 1°, 0.26

## C=CCCC=C=CC(=C)C

- 1: C1-C2-C3-C4 117°; C2-C3-C4-C5 -65°; C3-C4-C5-C6 -118°; C6-C7-C8-C9 -180°, 0.00
- 2: C1-C2-C3-C4 118°; C2-C3-C4-C5 177°; C3-C4-C5-C6 116°; C6-C7-C8-C9 -180°, 0.17
- 3: C1-C2-C3-C4 -117°; C2-C3-C4-C5 -180°; C3-C4-C5-C6 115°; C6-C7-C8-C9 180°, 0.19
- 4: C1-C2-C3-C4 -121°; C2-C3-C4-C5 -65°; C3-C4-C5-C6 120°; C6-C7-C8-C9 -180°, 0.32
- 5: C1-C2-C3-C4 -5°; C2-C3-C4-C5 -71°; C3-C4-C5-C6 125°; C6-C7-C8-C9 179°, 0.89

## C=CCCC=C=CC(=O)O

- 1: C1-C2-C3-C4 120°; C2-C3-C4-C5 67°; C3-C4-C5-C6 -105°; C6-C7-C8-O9 1°; C7-C8-O10-H20 180°, 0.00
- 2: C1-C2-C3-C4 -118°; C2-C3-C4-C5 -178°; C3-C4-C5-C6 -2°; C6-C7-C8-O9 179°; C7-C8-O10-H20 -180°, 0.06
- 3: C1-C2-C3-C4 -118°; C2-C3-C4-C5 -177°; C3-C4-C5-C6 -1°; C6-C7-C8-O9 -3°; C7-C8-O10-H20 180°, 0.35
- 4: C1-C2-C3-C4 -118°; C2-C3-C4-C5 -66°; C3-C4-C5-C6 117°; C6-C7-C8-O9 178°; C7-C8-O10-H20 180°, 0.64
- 5: C1-C2-C3-C4 1°; C2-C3-C4-C5 -73°; C3-C4-C5-C6 5°; C6-C7-C8-O9 5°; C7-C8-O10-H20 -180°, 0.92

## C=CCCC=C=C[C@@H]1CO1

- 1: C1-C2-C3-C4 116°; C2-C3-C4-C5 180°; C3-C4-C5-C6 -118°; C6-C7-C8-C9 -152°, 0.00
- 2: C1-C2-C3-C4 120°; C2-C3-C4-C5 -66°; C3-C4-C5-C6 118°; C6-C7-C8-C9 -153°, 0.17
- 3: C1-C2-C3-C4 118°; C2-C3-C4-C5 -68°; C3-C4-C5-C6 113°; C6-C7-C8-C9 -154°, 0.19
- 4: C1-C2-C3-C4 9°; C2-C3-C4-C5 72°; C3-C4-C5-C6 -116°; C6-C7-C8-C9 -152°, 0.43
- 5: C1-C2-C3-C4 -117°; C2-C3-C4-C5 66°; C3-C4-C5-C6 120°; C6-C7-C8-C9 -84°, 2.65

## C=CCCC=C=CS

- 1: C1-C2-C3-C4 120°; C2-C3-C4-C5 -68°; C3-C4-C5-C6 101°; C6-C7-S8-H18 6°, 0.00
- 2: C1-C2-C3-C4 119°; C2-C3-C4-C5 180°; C3-C4-C5-C6 0°; C6-C7-S8-H18 1°, 0.25
- 3: C1-C2-C3-C4 118°; C2-C3-C4-C5 -65°; C3-C4-C5-C6 -121°; C6-C7-S8-H18 1°, 0.63
- 4: C1-C2-C3-C4 118°; C2-C3-C4-C5 -179°; C3-C4-C5-C6 -115°; C6-C7-S8-H18 0°, 0.70

18
C=CCCC=C=CS conformer 1, 0.00 kcal/mol
C -0.6133 -1.9057 1.0732
C -1.0391 -1.2133 0.0175
C -1.7591 0.0959 0.0881
C -0.9942 1.2197 -0.6289
C 0.2847 1.5599 0.0863
C 1.4637 1.1434 -0.2998
C 2.6078 0.6484 -0.6907
S 3.2357 -0.9342 -0.2141
H -0.7747 -1.5464 2.0814
H -0.1036 -2.8520 0.9576
H -0.8504 -1.6023 -0.9786
H -2.7397 -0.0057 -0.3833
H -1.9283 0.3680 1.1318
H -1.6285 2.1054 -0.6851
H -0.7691 0.9105 -1.6499
H 0.2047 2.1356 1.0037
H 3.2688 1.1926 -1.3519
H 2.1346 -1.3198 0.4429

18
C=CCCC=C=CS conformer 2, 0.25 kcal/mol
C 1.6538 2.2287 -1.5167
C 1.8275 1.1349 -0.7769
C 0.7311 0.4182 -0.0548
C 0.5727 -1.0149 -0.5489
C -0.5126 -1.7873 0.1526
C -1.2668 -1.3066 1.1093
C -2.0310 -0.8047 2.0422
S -3.5632 0.0357 1.7784
H 0.6761 2.6800 -1.6261
H 2.4802 2.7027 -2.0259
H 2.8226 0.7097 -0.6899
H 0.9426 0.3975 1.0174
H -0.2089 0.9589 -0.1792
H 0.3628 -1.0115 -1.6216
H 1.5173 -1.5535 -0.4308
H -0.6701 -2.8133 -0.1659
H -1.7637 -0.8741 3.0885
H -3.5706 -0.1005 0.4484

18
C=CCCC=C=CS conformer 3, 0.63 kcal/mol
C 2.2828 1.2980 1.1910
C 1.2131 0.7538 1.7692
C -0.1950 0.9270 1.2943
C -0.8441 -0.4009 0.8815
C -0.1636 -1.0191 -0.3086
C -0.7663 -1.2874 -1.4395
C -1.3685 -1.5353 -2.5718
S -1.5083 -0.4182 -3.9347
H 2.1865 1.9260 0.3149
H 3.2775 1.1339 1.5795
H 1.3501 0.1251 2.6440
H -0.7941 1.3645 2.0965
H -0.2186 1.6219 0.4533
H -0.7922 -1.0961 1.7241
H -1.8976 -0.2433 0.6545
H 0.8956 -1.2378 -0.2149
H -1.8418 -2.4899 -2.7601
H -0.8154 0.5780 -3.3732

18
C=CCCC=C=CS conformer 4, 0.70 kcal/mol
C -1.0234 -3.1560 1.4469
C -0.9959 -1.8250 1.4027
C 0.1443 -1.0186 0.8672
C -0.2716 -0.1730 -0.3413
C 0.8808 0.6239 -0.8869
C 0.9435 1.9315 -0.8736
C 0.9771 3.2374 -0.8735
S 0.4009 4.2887 -2.1714
H -1.8786 -3.6901 1.8347
H -0.1846 -3.7446 1.0983
H -1.8560 -1.2671 1.7592
H 0.5225 -0.3478 1.6423
H 0.9643 -1.6838 0.5882
H -1.0805 0.5022 -0.0610
H -0.6543 -0.8369 -1.1198
H 1.7213 0.0648 -1.2885
H 1.3844 3.7883 -0.0360
H 0.0059 3.3060 -2.9874